Conformers, computed (isolated molecules, atoms numbered as in the SMILES, hydrogens last, from a machine-learned potential, ±0.1 kcal/mol):

**NNc1cc(N)cc(/C=C(/C=N\O)c2ccccc2)c1**

conformer: shape | ΔE (kcal/mol)
1: H21-N1-N2-C3 -32°; N1-N2-C3-C4 156°; C4-C5-N6-H25 157°; C7-C8-C9-C10 -149°; C9-C10-C11-N12 22° | 0.00
2: H21-N1-N2-C3 -85°; N1-N2-C3-C4 26°; C4-C5-N6-H25 28°; C7-C8-C9-C10 37°; C9-C10-C11-N12 24° | 1.09
3: H21-N1-N2-C3 -85°; N1-N2-C3-C4 28°; C4-C5-N6-H25 28°; C7-C8-C9-C10 149°; C9-C10-C11-N12 -26° | 1.24
4: H21-N1-N2-C3 91°; N1-N2-C3-C4 23°; C4-C5-N6-H25 27°; C7-C8-C9-C10 -144°; C9-C10-C11-N12 23° | 1.93

**NNc1cc(N)cc(/C=C(\C=N/O)c2ccccc2)c1**

1: H21-N1-N2-C3 -84°; N1-N2-C3-C4 -158°; C4-C5-N6-H25 -27°; C7-C8-C9-C10 -35°; C9-C10-C11-N12 140° | 0.00
2: H21-N1-N2-C3 35°; N1-N2-C3-C4 24°; C4-C5-N6-H25 -28°; C7-C8-C9-C10 -147°; C9-C10-C11-N12 -140° | 0.17
3: H21-N1-N2-C3 91°; N1-N2-C3-C4 23°; C4-C5-N6-H25 27°; C7-C8-C9-C10 148°; C9-C10-C11-N12 139° | 0.86
4: H21-N1-N2-C3 32°; N1-N2-C3-C4 -158°; C4-C5-N6-H25 26°; C7-C8-C9-C10 139°; C9-C10-C11-N12 100° | 1.30
5: H21-N1-N2-C3 91°; N1-N2-C3-C4 -161°; C4-C5-N6-H25 -30°; C7-C8-C9-C10 147°; C9-C10-C11-N12 142° | 1.64

**NNc1cc(NC(=O)[C@@H]2COCO2)cc(S(N)(=O)=O)c1**

1: H21-N1-N2-C3 36°; N1-N2-C3-C4 22°; C4-C5-N6-C7 -1°; C5-N6-C7-O8 1°; N6-C7-C9-C10 120°; hydrogen bond N6-H···O13 2.08 Å | 0.00
2: H21-N1-N2-C3 -36°; N1-N2-C3-C4 -22°; C4-C5-N6-C7 5°; C5-N6-C7-O8 0°; N6-C7-C9-C10 120°; hydrogen bond N6-H···O13 2.08 Å | 0.12
3: H21-N1-N2-C3 36°; N1-N2-C3-C4 -160°; C4-C5-N6-C7 3°; C5-N6-C7-O8 0°; N6-C7-C9-C10 119°; hydrogen bond N6-H···O13 2.09 Å | 0.20
4: H21-N1-N2-C3 36°; N1-N2-C3-C4 22°; C4-C5-N6-C7 -3°; C5-N6-C7-O8 1°; N6-C7-C9-C10 119°; hydrogen bond N6-H···O13 2.09 Å | 0.28
5: H21-N1-N2-C3 93°; N1-N2-C3-C4 22°; C4-C5-N6-C7 168°; C5-N6-C7-O8 1°; N6-C7-C9-C10 122°; hydrogen bond N6-H···O13 2.09 Å | 1.14

**NNc1cc(NC(=O)n2nnc(OC(F)(F)F)n2)ccc1S**

1: H23-N1-N2-C3 37°; N1-N2-C3-C4 20°; C4-C5-N6-C7 -3°; C5-N6-C7-O8 -1°; N6-C7-N9-N10 -179°; hydrogen bond N6-H···N18 2.15 Å | 0.00
2: H23-N1-N2-C3 81°; N1-N2-C3-C4 -20°; C4-C5-N6-C7 3°; C5-N6-C7-O8 0°; N6-C7-N9-N10 179°; hydrogen bond N6-H···N18 2.14 Å | 0.16
3: H23-N1-N2-C3 83°; N1-N2-C3-C4 -21°; C4-C5-N6-C7 179°; C5-N6-C7-O8 0°; N6-C7-N9-N10 -179°; hydrogen bond N6-H···N18 2.14 Å | 1.23
4: H23-N1-N2-C3 37°; N1-N2-C3-C4 21°; C4-C5-N6-C7 179°; C5-N6-C7-O8 2°; N6-C7-N9-N10 0°; hydrogen bond N6-H···N10 2.13 Å | 1.32

**NNc1cc(N[C@@H]2CCN[C@@H]3CCCC[C@@H]3C2)n[nH]1**

1: H20-N1-N2-C3 150°; N1-N2-C3-C4 160°; C4-C5-N6-C7 38°; C5-N6-C7-C8 -169°; N10 on C11 axial; C17 on C16 equatorial; hydrogen bond N6-H···N10 2.23 Å | 0.00
2: H20-N1-N2-C3 91°; N1-N2-C3-C4 -160°; C4-C5-N6-C7 -46°; C5-N6-C7-C8 -65°; N10 on C11 axial; C17 on C16 equatorial; hydrogen bond N6-H···N10 2.26 Å | 0.43
3: H20-N1-N2-C3 -27°; N1-N2-C3-C4 140°; C4-C5-N6-C7 164°; C5-N6-C7-C8 -69°; N10 on C11 axial; C17 on C16 equatorial; hydrogen bond N6-H···N10 2.24 Å | 1.13
4: H20-N1-N2-C3 -150°; N1-N2-C3-C4 -158°; C4-C5-N6-C7 47°; C5-N6-C7-C8 -171°; N10 on C11 equatorial; C17 on C16 axial; hydrogen bond N6-H···N10 2.11 Å | 1.50
5: H20-N1-N2-C3 87°; N1-N2-C3-C4 84°; C4-C5-N6-C7 43°; C5-N6-C7-C8 -170°; N10 on C11 equatorial; C17 on C16 axial; hydrogen bond N6-H···N10 2.10 Å | 2.56

**NNc1cc(N[C@@H]2CCN[C@H]3CCCC[C@H]3C2)n[nH]1**

1: H20-N1-N2-C3 149°; N1-N2-C3-C4 162°; C4-C5-N6-C7 49°; C5-N6-C7-C8 176°; N10 on C11 equatorial; C17 on C16 axial | 0.00
2: H20-N1-N2-C3 91°; N1-N2-C3-C4 -159°; C4-C5-N6-C7 49°; C5-N6-C7-C8 175°; N10 on C11 equatorial; C17 on C16 axial | 0.14
3: H20-N1-N2-C3 91°; N1-N2-C3-C4 -161°; C4-C5-N6-C7 -161°; C5-N6-C7-C8 -173°; N10 on C11 equatorial; C17 on C16 axial | 0.66
4: H20-N1-N2-C3 92°; N1-N2-C3-C4 -162°; C4-C5-N6-C7 -169°; C5-N6-C7-C8 -83°; N10 on C11 equatorial; C17 on C16 axial | 0.72
5: H20-N1-N2-C3 150°; N1-N2-C3-C4 158°; C4-C5-N6-C7 80°; C5-N6-C7-C8 -71°; N10 on C11 equatorial; C17 on C16 axial | 2.18